**Geometry, computed (isolated molecules, Å, at the energy minimum)**

**COc1cncc(NC(=O)[C@@H]2CCCC[C@H]2C)c1, C14H20N2O2**

38
COc1cncc(NC(=O)[C@@H]2CCCC[C@H]2C)c1
H 1.0412 0.6210 -4.1409
H 0.2832 -1.2227 4.9789
C -0.6215 -0.6584 -3.6782
H 0.4281 1.2341 -0.3145
H -2.9286 0.0833 -2.3858
H 0.9018 -0.7671 -5.2043
H -0.8870 -1.7166 -3.7743
H -0.7349 -0.8889 6.3986
H 1.9103 0.2615 -1.7186
C -0.7987 -0.2464 -2.2181
H -1.4589 -0.9228 4.7747
C -2.2314 -0.4668 -1.7543
H 2.3309 -1.3597 -1.1929
C 0.1430 2.6434 4.0338
C 0.8067 -0.4477 -4.1659
C -0.0776 0.5311 2.8946
C 1.6434 -0.7953 -1.8248
H -2.4876 -1.5259 -1.8113
H 1.6250 -2.2745 -3.3816
C 0.2042 -1.0150 -1.3453
H -0.0290 -2.0802 -1.4216
H 0.6132 3.1553 0.8609
C 0.1827 1.2258 1.7122
H -0.2517 -0.5294 2.8615
O -0.1797 -1.5698 0.9600
H 2.8211 -1.0112 -3.6164
C 1.7987 -1.1990 -3.2864
H -2.3801 -0.1433 -0.7241
H 0.1286 3.2111 4.9544
N 0.2326 0.6142 0.4528
N 0.3886 3.2960 2.9043
H -0.5686 0.8254 -2.1529
O -0.3262 0.7372 5.2967
C -0.0931 1.2665 4.0725
C -0.5721 -0.6578 5.3517
H -1.3249 -0.0997 -4.2987
C 0.0606 -0.7071 0.1343
C 0.4077 2.5995 1.7693

Rotational constants (GHz): 0.922, 0.190, 0.179

**OC[C@@H](OC(F)(F)F)[C@H](Oc1c[nH]cn1)c1cn[nH]c1S, C10H11F3N4O3S**

32
OC[C@@H](OC(F)(F)F)[C@H](Oc1c[nH]cn1)c1cn[nH]c1S
C -0.1169 -1.7054 1.4412
N -2.9541 2.2625 -0.6703
H 1.2740 1.4533 -1.0364
O 2.8328 0.1849 0.7016
C -0.9233 -2.6051 2.0795
H 1.4960 -2.0634 4.1591
H 3.1384 -0.1310 -1.2811
C -1.3138 0.8377 -0.4040
O -0.2891 -1.2260 0.1930
H 0.2742 0.6137 0.9809
C -2.2670 0.3819 -1.3368
C -1.7943 2.0669 0.0046
C 0.8603 0.6562 -3.2778
H -2.2629 -0.5405 -1.8906
C -0.0504 0.1827 0.0330
H 2.1923 -1.3975 -0.4893
H -0.6101 -3.4494 4.0102
C 2.3754 -0.3213 -0.5288
C 1.0925 0.3808 -0.9525
C 0.8236 -2.0771 3.3203
F 2.1451 0.9987 -3.4518
N -3.2638 1.2486 -1.4879
H -3.5626 3.0575 -0.5982
N -0.2910 -2.8365 3.2836
S -1.1988 3.2040 1.1922
H 2.3469 -0.2881 1.3966
H -0.3870 3.8889 0.3754
O 0.6808 -0.1510 -2.2301
H -1.8407 -3.0803 1.7920
N 0.9658 -1.3790 2.2122
F 0.4485 0.0285 -4.3647
F 0.1792 1.8049 -3.1750

Rotational constants (GHz): 0.336, 0.226, 0.176

**CC(=O)CCCCN, C6H13NO**

21
CC(=O)CCCCN
H -0.7568 0.7183 -1.9189
O 0.1938 2.0415 -0.0377
H 2.1116 2.0721 1.5982
H -2.2650 -1.1532 -1.4288
H 2.0485 0.2907 1.6604
H 1.7635 0.2219 -1.6970
H 1.3416 -0.9120 -0.4313
C -1.7755 -0.3724 0.4986
C 0.9967 -0.0174 -0.9516
C 1.0073 1.1443 0.0199
H -2.7419 -0.7771 0.8169
C -1.3697 -1.0230 -0.8173
H -1.9007 0.6995 0.3493
C -0.3406 -0.2511 -1.6407
H 3.0940 1.0844 0.4863
C 2.1402 1.1597 1.0105
N -0.7301 -0.5614 1.5118
H -0.7226 -1.5279 1.8134
H -0.1643 -0.8007 -2.5668
H -0.9920 -2.0295 -0.6071
H -0.9378 -0.0069 2.3319

Rotational constants (GHz): 2.735, 1.576, 1.297

**N#Cc1ncnc(SCc2nncs2)n1, C7H4N6S2**

19
N#Cc1ncnc(SCc2nncs2)n1
C -0.3250 -0.1060 2.0652
N 1.3790 3.0893 -2.2660
C -2.4565 0.4146 -2.3988
H -0.2400 0.9587 1.8690
H -3.2112 0.2128 -3.1464
C 2.9397 -1.8151 0.9953
C -1.6161 0.0796 -0.3478
S -1.7684 -0.7424 1.1716
N 1.3854 -1.7633 2.5636
N 2.5471 -2.3330 2.1203
N -2.5769 -0.2089 -1.2380
S 1.9221 -0.5822 0.3711
N -1.4860 1.2723 -2.7404
H -0.5567 -0.2714 3.1151
H 3.8377 -2.1339 0.4914
N -0.6007 0.9207 -0.5595
C 0.9358 -0.8408 1.7615
C -0.6022 1.4716 -1.7722
C 0.4931 2.3773 -2.0548

Rotational constants (GHz): 0.790, 0.372, 0.281

**O=C(N(CO)c1nnsn1)n1nc(Oc2cccnn2)cc1Br, C10H7BrN8O3S**

30
O=C(N(CO)c1nnsn1)n1nc(Oc2cccnn2)cc1Br
C 0.3192 -1.0414 1.7224
H -3.1417 -0.0749 3.1412
C 0.9801 0.3937 -1.7879
H 1.8701 -1.6104 3.2400
N 0.2213 -1.0977 0.4157
S 1.1542 2.5077 -0.8163
H -4.1866 2.2032 2.7375
C 2.1989 -1.9447 1.0922
H -2.7437 3.9324 1.6129
C -2.6171 0.7430 2.6721
N -1.1275 2.7139 1.4356
C -1.2986 0.5778 2.2357
C 0.8043 -1.2619 -3.5646
H -0.9739 -0.5661 -3.5575
O -0.7257 -0.6308 2.4944
O -0.5694 -1.4258 -3.7208
C -2.3730 2.9393 1.8203
C -3.1711 1.9759 2.4494
N 1.1718 -0.9209 -2.1882
C 1.5326 -1.5521 2.2228
Br 3.9006 -2.6563 0.9374
N -0.5814 1.5093 1.6490
N -0.0567 2.3220 -1.9035
H 1.1925 -0.4703 -4.2055
C 1.6372 -1.9093 -1.3526
O 2.1708 -2.9202 -1.7200
N 1.4011 -1.6534 0.0250
N -0.0417 1.0993 -2.3519
N 1.7687 1.0240 -0.9399
H 1.2845 -2.2055 -3.7949

Rotational constants (GHz): 0.278, 0.162, 0.125